A distorted molecule, computed positions (Å) and forces (eV/Å, ±0.009). Atoms in the order of the SMILES, hydrogens last

C=CCOS(=O)(=O)c1ccccc1

Energy above the relaxed shape: 9.411 eV

23
positions, forces
C 2.659 -1.646 -1.951 -5.624 -6.961 -7.402
C 1.274 -2.295 -2.048 7.200 4.655 0.874
C 0.468 -1.781 -0.969 -0.566 -3.870 4.468
O -0.557 -1.133 -1.418 -6.974 5.418 -3.394
S -1.979 -0.586 -0.449 13.958 -10.263 10.577
O -2.769 -0.002 -1.286 -8.965 4.828 -8.655
O -2.066 -1.742 0.506 -1.781 2.532 -2.852
C -1.029 0.602 0.438 -3.226 -1.561 -0.847
C -0.712 0.170 1.768 2.092 4.644 1.397
C -0.123 1.315 2.509 -0.471 -4.370 3.784
C -0.003 2.631 2.101 -1.229 -3.281 -3.334
C -0.349 2.836 0.786 -2.753 0.402 -4.699
C -1.123 1.819 -0.260 9.668 -1.844 28.514
H 3.186 -2.094 -2.917 -0.002 1.627 2.468
H 3.075 -1.210 -1.154 1.330 1.654 2.741
H 0.945 -2.727 -2.986 -0.138 -0.073 0.432
H 0.943 -1.175 -0.147 0.571 -0.891 -0.812
H -0.080 -2.650 -0.525 1.289 -0.328 0.899
H -0.812 -0.784 2.373 -0.122 1.207 -1.820
H 0.169 1.015 3.668 -0.644 0.983 -3.065
H 0.491 3.333 2.637 1.107 2.075 1.620
H -0.273 3.831 0.334 0.237 -0.200 0.408
H -1.296 1.939 -1.042 -4.958 3.619 -21.305